Computed positions (Å), relaxed molecules. Atoms in no particular order

atom x y z
O1 0.399 -0.180 -1.453
C2 3.640 1.570 2.267
H3 3.310 1.074 3.179
C4 -1.840 -1.889 -1.896
H5 1.790 0.274 0.663
H6 0.663 2.081 -0.621
C7 1.357 1.131 1.182
C8 -0.622 -0.080 -0.816
H9 4.150 0.822 1.659
H10 -3.413 -2.606 -3.122
O11 2.388 3.276 1.173
H12 4.326 2.376 2.509
O13 -0.818 0.847 0.138
H14 -0.969 -2.011 -2.530
H15 -2.619 -3.841 -2.166
C16 2.458 2.113 1.510
C17 -1.816 -0.936 -0.964
H18 -3.730 -2.932 -0.351
H19 -2.657 -0.743 -0.316
C20 -2.990 -2.811 -2.138
H21 0.941 0.754 2.120
C22 0.271 1.764 0.342
O23 -4.051 -2.675 -1.218
H24 -0.168 2.617 0.848

Bonds of each atom but hydrogen, with their lengths:
O1: C8 1.208
C2: H3 1.089, H9 1.091, H12 1.086, C16 1.505
C4: H14 1.084, C17 1.333, C20 1.494
C7: H5 1.091, C16 1.511, H21 1.093, C22 1.512
C8: O1 1.208, O13 1.345, C17 1.477
O11: C16 1.213
O13: C8 1.345, C22 1.438
C16: C2 1.505, C7 1.511, O11 1.213
C17: C4 1.333, C8 1.477, H19 1.079
C20: C4 1.494, H10 1.091, H15 1.095, O23 1.411
C22: H6 1.087, C7 1.512, O13 1.438, H24 1.085
O23: H18 0.960, C20 1.411

Double bonds: O1=C8, C4=C17, O11=C16

C17=C4 E: C8 and C20 on opposite sides

SMILES: CC(=O)CCOC(=O)/C=C/CO

Atoms in the order of the SMILES: C2, C16, O11, C7, C22, O13, C8, O1, C17, C4, C20, O23


atom x y z
C1 0.732 -2.090 -2.347
C2 -0.259 -1.565 -1.524
C3 1.023 -2.133 0.425
C4 -0.582 1.436 0.124
F5 2.819 -3.148 -2.534
H6 0.347 4.792 0.061
C7 0.191 3.825 -0.405
H8 -0.583 3.893 -1.169
C9 -1.171 -0.955 0.742
H10 1.119 -2.167 1.501
C11 1.857 -2.630 -1.752
C12 -0.193 2.807 0.631
H13 0.174 1.102 -0.591
H14 2.914 -3.110 0.041
C15 -0.123 -1.574 -0.139
H16 0.191 0.316 1.784
O17 -1.781 0.825 2.138
O18 -1.390 -1.799 1.855
H19 -1.862 -1.260 2.500
O20 -0.188 3.071 1.818
H21 0.638 -2.096 -3.422
H22 1.106 3.504 -0.904
H23 -2.100 -0.835 0.169
H24 -1.475 1.646 2.540
C25 -0.755 0.425 1.242
C26 2.022 -2.668 -0.378
H27 -1.155 -1.152 -1.971
H28 -1.518 1.541 -0.434

Bonds of each atom but hydrogen, with their lengths:
C1: C2 1.391, C11 1.382, H21 1.079
C2: C1 1.391, C15 1.392, H27 1.083
C3: H10 1.081, C15 1.394, C26 1.389
C4: C12 1.513, H13 1.093, C25 1.517, H28 1.095
F5: C11 1.344
C7: H6 1.085, H8 1.090, C12 1.502, H22 1.091
C9: C15 1.503, O18 1.414, H23 1.098, C25 1.526
C11: C1 1.382, F5 1.344, C26 1.384
C12: C4 1.513, C7 1.502, O20 1.216
C15: C2 1.392, C3 1.394, C9 1.503
O17: H24 0.964, C25 1.420
O18: C9 1.414, H19 0.964
O20: C12 1.216
C25: C4 1.517, C9 1.526, H16 1.096, O17 1.420
C26: C3 1.389, C11 1.384, H14 1.080

Double bond: C12=O20
Aromatic bonds: C1:C2, C1:C11, C2:C15, C3:C15, C3:C26, C11:C26

C25 [C@@H]: H16, O17, C9 clockwise seen from C4
C9 [C@H]: H23, O18, C15 anticlockwise seen from C25

SMILES: CC(=O)C[C@@H](O)[C@H](O)c1ccc(F)cc1

Atoms in the order of the SMILES: C7, C12, O20, C4, C25, O17, C9, O18, C15, C2, C1, C11, F5, C26, C3


atom x y z
H1 -2.151 0.198 -2.418
C2 0.649 -3.167 -0.678
H3 2.966 2.166 1.179
H4 1.373 -3.965 -0.658
C5 -0.713 -3.262 -0.651
O6 2.617 2.163 2.073
C7 -0.128 1.466 0.040
H8 0.906 3.257 1.607
H9 0.842 2.181 3.004
C10 1.201 2.272 1.980
H11 -1.951 1.939 -1.812
C12 0.613 1.200 1.123
S13 1.170 -1.539 -0.735
H14 -1.244 -4.199 -0.605
C15 -0.769 0.485 -0.841
C16 -0.451 -0.948 -0.729
H17 0.821 0.179 1.417
H18 -0.321 2.504 -0.214
C19 -1.677 0.895 -1.744
H20 -2.410 -1.834 -0.656
C21 -1.341 -1.989 -0.682

Bonds of each atom but hydrogen, with their lengths:
C2: H4 1.078, C5 1.366, S13 1.710
C5: C2 1.366, H14 1.078, C21 1.420
O6: H3 0.960, C10 1.423
C7: C12 1.339, C15 1.466, H18 1.086
C10: O6 1.423, H8 1.094, H9 1.089, C12 1.493
C12: C7 1.339, C10 1.493, H17 1.083
S13: C2 1.710, C16 1.725
C15: C7 1.466, C16 1.472, C19 1.345
C16: S13 1.725, C15 1.472, C21 1.370
C19: H1 1.079, H11 1.081, C15 1.345
C21: C5 1.420, C16 1.370, H20 1.080

Double bonds: C7=C12, C15=C19
Aromatic bonds: C2:C5, C2:S13, C5:C21, S13:C16, C16:C21

C7=C12 E: C15 and C10 on opposite sides

SMILES: C=C(/C=C/CO)c1cccs1

Atoms in the order of the SMILES: C19, C15, C7, C12, C10, O6, C16, C21, C5, C2, S13


atom x y z
H1 2.743 -3.554 1.549
H2 -3.346 2.293 -1.224
C3 0.422 -0.423 -0.583
N4 -0.378 -1.956 -2.555
C5 0.185 1.976 0.110
C6 -0.012 -1.267 -1.701
H7 -0.751 -1.446 0.899
N8 -1.818 3.253 -0.245
C9 2.162 -2.644 1.577
H10 -0.157 4.010 0.702
C11 0.303 -1.207 0.744
H12 1.192 1.947 0.506
H13 0.874 -3.216 0.029
C14 -0.368 0.865 -0.518
C15 1.134 -2.451 0.752
H16 1.475 -0.185 -0.746
C17 -2.337 2.182 -0.848
H18 -2.140 0.151 -1.518
C19 -0.571 3.134 0.220
H20 2.440 -1.897 2.309
H21 0.613 -0.542 1.550
C22 -1.663 0.977 -1.008

Bonds of each atom but hydrogen, with their lengths:
C3: C6 1.466, C11 1.546, C14 1.512, H16 1.092
N4: C6 1.157
C5: H12 1.082, C14 1.391, C19 1.387
C6: C3 1.466, N4 1.157
N8: C17 1.334, C19 1.336
C9: H1 1.080, C15 1.332, H20 1.082
C11: C3 1.546, H7 1.092, C15 1.496, H21 1.090
C14: C3 1.512, C5 1.391, C22 1.389
C15: C9 1.332, C11 1.496, H13 1.084
C17: H2 1.082, N8 1.334, C22 1.390
C19: C5 1.387, N8 1.336, H10 1.082
C22: C14 1.389, C17 1.390, H18 1.082

Double bond: C9=C15
Triple bond: N4#C6
Aromatic bonds: C5:C14, C5:C19, N8:C17, N8:C19, C14:C22, C17:C22

C3 [C@@H]: H16, C6, C14 clockwise seen from C11

SMILES: C=CC[C@@H](C#N)c1ccncc1

Atoms in the order of the SMILES: C9, C15, C11, C3, C6, N4, C14, C5, C19, N8, C17, C22